Tautomers, computed (gas phase, 298.15 K, ±1.5 to 4 kJ/mol)

tautomer A: tautomer B | ΔH (A to B) (kJ/mol) | ΔG (A to B) (kJ/mol) | B at equilibrium (%)
- NC(O)=CC(=O)CF: NC(=O)CC(=O)CF | -5.3 | -9.2 | 98
- N=C(O)CC(O)=CF: NC(=O)CC(=O)CF | -88.1 | -90.9 | >99
- NC(O)=CC(O)=CF: NC(=O)CC(=O)CF | -106.5 | -110.1 | >99
- N=C(O)CC(=O)CF: NC(=O)CC(=O)CF | -57.8 | -59.2 | >99
- CC(=O)Oc1ccc2[nH]c(=S)[nH]c2c1: CC(=O)Oc1ccc2nc(S)[nH]c2c1 | 33.9 | 30.9 | <1
- C=C(O)Oc1ccc2nc(S)[nH]c2c1: CC(=O)Oc1ccc2nc(S)[nH]c2c1 | -101.3 | -103.4 | >99
- C=C(O)Oc1ccc2[nH]c(S)nc2c1: CC(=O)Oc1ccc2nc(S)[nH]c2c1 | -101.4 | -103.6 | >99
- CC(=O)Oc1ccc2[nH]c(S)nc2c1: CC(=O)Oc1ccc2nc(S)[nH]c2c1 | -0.3 | -0.6 | 56
- CCOc1cc(=NC#N)c(C(=O)OC(O)=Nc2cc[nH]c2)n[nH]1: CCOc1cc(NC#N)c(C(=O)OC(=O)Nc2cc[nH]c2)nn1 | -122.5 | -121.7 | >99
- CCOC1=CC(=NC#N)C(C(=O)OC(=O)Nc2cc[nH]c2)N=N1: CCOc1cc(NC#N)c(C(=O)OC(=O)Nc2cc[nH]c2)nn1 | -151.9 | -148.8 | >99
- CCOc1cc(NC#N)c(C(=O)OC(O)=Nc2cc[nH]c2)nn1: CCOc1cc(NC#N)c(C(=O)OC(=O)Nc2cc[nH]c2)nn1 | -75.1 | -78.0 | >99